Enthalpies of homolysis, calculated (gas phase, 298.15 K, some bonds left out, from a machine-learned potential, ±1.8 kJ/mol)

**CC=C=CC(=O)O**

{"bond": "C-O", "radicals_formed": "CC=C=C[C]=O + [OH]", "enthalpy_of_homolysis_kj_per_mol": 454.0}
{"bond": "C-H", "radicals_formed": "CC=C=[C]C(=O)O + [H]", "enthalpy_of_homolysis_kj_per_mol": 387.7}
{"bond": "C-H", "radicals_formed": "[CH2]C=C=CC(=O)O + [H]", "enthalpy_of_homolysis_kj_per_mol": 375.0}
{"bond": "C-H", "radicals_formed": "C[C]=C=CC(=O)O + [H]", "enthalpy_of_homolysis_kj_per_mol": 358.9}
{"bond": "C-C", "radicals_formed": "[CH]=C=CC + O=[C]O", "enthalpy_of_homolysis_kj_per_mol": 345.7}
{"bond": "C-C", "radicals_formed": "[CH3] + [CH]=C=CC(=O)O", "enthalpy_of_homolysis_kj_per_mol": 332.9}

**CC=C=CC(=O)OC**

{"bond": "C-O", "radicals_formed": "CC=C=C[C]=O + C[O]", "enthalpy_of_homolysis_kj_per_mol": 415.5}
{"bond": "C-H", "radicals_formed": "[CH2]OC(=O)C=C=CC + [H]", "enthalpy_of_homolysis_kj_per_mol": 414.3}
{"bond": "C-H", "radicals_formed": "CC=C=[C]C(=O)OC + [H]", "enthalpy_of_homolysis_kj_per_mol": 385.7}
{"bond": "C-H", "radicals_formed": "[CH2]C=C=CC(=O)OC + [H]", "enthalpy_of_homolysis_kj_per_mol": 374.4}
{"bond": "C-H", "radicals_formed": "C[C]=C=CC(=O)OC + [H]", "enthalpy_of_homolysis_kj_per_mol": 358.1}
{"bond": "C-C", "radicals_formed": "[CH]=C=CC + CO[C]=O", "enthalpy_of_homolysis_kj_per_mol": 348.7}
{"bond": "C-C", "radicals_formed": "[CH3] + [CH]=C=CC(=O)OC", "enthalpy_of_homolysis_kj_per_mol": 332.2}

**CC=C=CC(F)(F)F**

{"bond": "C-F", "radicals_formed": "CC=C=C[C](F)F + [F]", "enthalpy_of_homolysis_kj_per_mol": 500.7}
{"bond": "C-H", "radicals_formed": "CC=C=[C]C(F)(F)F + [H]", "enthalpy_of_homolysis_kj_per_mol": 396.4}
{"bond": "C-H", "radicals_formed": "[CH2]C=C=CC(F)(F)F + [H]", "enthalpy_of_homolysis_kj_per_mol": 375.1}
{"bond": "C-H", "radicals_formed": "C[C]=C=CC(F)(F)F + [H]", "enthalpy_of_homolysis_kj_per_mol": 368.9}
{"bond": "C-C", "radicals_formed": "[CH]=C=CC + F[C](F)F", "enthalpy_of_homolysis_kj_per_mol": 364.7}
{"bond": "C-C", "radicals_formed": "[CH3] + [CH]=C=CC(F)(F)F", "enthalpy_of_homolysis_kj_per_mol": 343.3}

**CC=C=CC(F)F**

{"bond": "C-F", "radicals_formed": "CC=C=C[CH]F + [F]", "enthalpy_of_homolysis_kj_per_mol": 456.1}
{"bond": "C-H", "radicals_formed": "CC=C=C[C](F)F + [H]", "enthalpy_of_homolysis_kj_per_mol": 397.5}
{"bond": "C-H", "radicals_formed": "CC=C=[C]C(F)F + [H]", "enthalpy_of_homolysis_kj_per_mol": 392.2}
{"bond": "C-H", "radicals_formed": "[CH2]C=C=CC(F)F + [H]", "enthalpy_of_homolysis_kj_per_mol": 374.6}
{"bond": "C-H", "radicals_formed": "C[C]=C=CC(F)F + [H]", "enthalpy_of_homolysis_kj_per_mol": 368.0}
{"bond": "C-C", "radicals_formed": "[CH]=C=CC + F[CH]F", "enthalpy_of_homolysis_kj_per_mol": 349.1}
{"bond": "C-C", "radicals_formed": "[CH3] + [CH]=C=CC(F)F", "enthalpy_of_homolysis_kj_per_mol": 340.7}

**CC=C=CC1CC1**

{"bond": "C-H", "radicals_formed": "CC=C=CC1[CH]C1 + [H]", "enthalpy_of_homolysis_kj_per_mol": 455.8}
{"bond": "C-H", "radicals_formed": "CC=C=C[C]1CC1 + [H]", "enthalpy_of_homolysis_kj_per_mol": 409.3}
{"bond": "C-H", "radicals_formed": "[CH2]C=C=CC1CC1 + [H]", "enthalpy_of_homolysis_kj_per_mol": 371.7}
{"bond": "C-C", "radicals_formed": "[CH]=C=CC + [CH]1CC1", "enthalpy_of_homolysis_kj_per_mol": 370.0}
{"bond": "C-H", "radicals_formed": "CC=C=[C]C1CC1 + [H]", "enthalpy_of_homolysis_kj_per_mol": 364.6}
{"bond": "C-H", "radicals_formed": "C[C]=C=CC1CC1 + [H]", "enthalpy_of_homolysis_kj_per_mol": 356.6}
{"bond": "C-C", "radicals_formed": "[CH3] + [CH]=C=CC1CC1", "enthalpy_of_homolysis_kj_per_mol": 324.0}

**CC=C=CC1CO1**

{"bond": "C-H", "radicals_formed": "CC=C=CC1[CH]O1 + [H]", "enthalpy_of_homolysis_kj_per_mol": 432.0}
{"bond": "C-H", "radicals_formed": "CC=C=C[C]1CO1 + [H]", "enthalpy_of_homolysis_kj_per_mol": 406.8}
{"bond": "C-H", "radicals_formed": "CC=C=[C]C1CO1 + [H]", "enthalpy_of_homolysis_kj_per_mol": 377.1}
{"bond": "C-H", "radicals_formed": "[CH2]C=C=CC1CO1 + [H]", "enthalpy_of_homolysis_kj_per_mol": 373.2}
{"bond": "C-H", "radicals_formed": "C[C]=C=CC1CO1 + [H]", "enthalpy_of_homolysis_kj_per_mol": 361.0}
{"bond": "C-C", "radicals_formed": "[CH]=C=CC + [CH]1CO1", "enthalpy_of_homolysis_kj_per_mol": 359.1}
{"bond": "C-C", "radicals_formed": "[CH3] + [CH]=C=CC1CO1", "enthalpy_of_homolysis_kj_per_mol": 330.7}

**CC=C=CCC#N**

{"bond": "C-C", "radicals_formed": "[CH2]C=C=CC + [C]#N", "enthalpy_of_homolysis_kj_per_mol": 447.0}
{"bond": "C-H", "radicals_formed": "CC=C=[C]CC#N + [H]", "enthalpy_of_homolysis_kj_per_mol": 379.2}
{"bond": "C-H", "radicals_formed": "[CH2]C=C=CCC#N + [H]", "enthalpy_of_homolysis_kj_per_mol": 373.5}
{"bond": "C-H", "radicals_formed": "C[C]=C=CCC#N + [H]", "enthalpy_of_homolysis_kj_per_mol": 365.8}
{"bond": "C-H", "radicals_formed": "CC=C=C[CH]C#N + [H]", "enthalpy_of_homolysis_kj_per_mol": 342.8}
{"bond": "C-C", "radicals_formed": "[CH3] + [CH]=C=CCC#N", "enthalpy_of_homolysis_kj_per_mol": 336.9}
{"bond": "C-C", "radicals_formed": "[CH]=C=CC + [CH2]C#N", "enthalpy_of_homolysis_kj_per_mol": 298.1}

**CC=C=CCC(=O)O**

{"bond": "O-H", "radicals_formed": "CC=C=CCC([O])=O + [H]", "enthalpy_of_homolysis_kj_per_mol": 458.3}
{"bond": "C-O", "radicals_formed": "CC=C=CC[C]=O + [OH]", "enthalpy_of_homolysis_kj_per_mol": 455.3}
{"bond": "C-H", "radicals_formed": "CC=C=[C]CC(=O)O + [H]", "enthalpy_of_homolysis_kj_per_mol": 374.4}
{"bond": "C-H", "radicals_formed": "[CH2]C=C=CCC(=O)O + [H]", "enthalpy_of_homolysis_kj_per_mol": 372.7}
{"bond": "C-H", "radicals_formed": "C[C]=C=CCC(=O)O + [H]", "enthalpy_of_homolysis_kj_per_mol": 363.1}
{"bond": "C-H", "radicals_formed": "CC=C=C[CH]C(=O)O + [H]", "enthalpy_of_homolysis_kj_per_mol": 343.0}
{"bond": "C-C", "radicals_formed": "[CH2]C=C=CC + O=[C]O", "enthalpy_of_homolysis_kj_per_mol": 332.0}
{"bond": "C-C", "radicals_formed": "[CH3] + [CH]=C=CCC(=O)O", "enthalpy_of_homolysis_kj_per_mol": 331.9}
{"bond": "C-C", "radicals_formed": "[CH]=C=CC + [CH2]C(=O)O", "enthalpy_of_homolysis_kj_per_mol": 311.9}